## Computed proton affinities (isolated molecules, 298.15 K, ±0.03 eV)

### CC(=O)ON=C[Si](C)(C)C

| ion formed | atom | proton affinity (eV) |
| --- | --- | --- |
| CC(=O)O[NH+]=C[Si](C)(C)C | N | 9.400 |

### CC(=O)ON=Cc1ccc(C#N)cc1

| ion formed | atom | proton affinity (eV) |
| --- | --- | --- |
| CC(=O)O[NH+]=Cc1ccc(C#N)cc1 | N | 8.981 |
| CC(=[OH+])ON=Cc1ccc(C#N)cc1 | O | 8.804 |
| CC(=O)ON=Cc1ccc(C#[NH+])cc1 | N | 8.433 |
| CC(=O)[OH+]N=Cc1ccc(C#N)cc1 | O | 7.657 |

### CC(=O)ON=Cc1ccc(C(F)(F)F)cc1

| ion formed | atom | proton affinity (eV) |
| --- | --- | --- |
| CC(=O)O[NH+]=Cc1ccc(C(F)(F)F)cc1 | N | 9.070 |
| CC(=O)[OH+]N=Cc1ccc(C(F)(F)F)cc1 | O | 7.737 |